Heart of single atoms of Ca and F, Ca10F10, calculated

Start (Å):
F (0.04, 2.18, -0.02); Ca (1.11, 4.19, 0.02); F (2.78, 5.26, -0.03); Ca (4.89, 5.08, -0.01); F (6.54, 3.75, 0.10); Ca (7.08, 1.74, -0.02); F (6.46, -0.33, 0.04); Ca (5.15, -2.04, -0.01); F (3.55, -3.52, -0.03); Ca (1.90, -4.97, -0.03); F (0.54, -6.72, -0.06); Ca (-1.87, -5.08, 0.09); F (-3.63, -3.58, 0.03); Ca (-5.17, -2.11, -0.06); F (-6.40, -0.36, -0.14); Ca (-7.14, 1.66, -0.10); F (-6.72, 3.75, -0.05); Ca (-5.07, 5.15, -0.04); F (-2.81, 5.28, -0.03); Ca (-1.01, 4.07, 0.15)

Relaxed: Ca10F10
Energy released: 9.9 eV, ±2%


Snake of single atoms of Mg, Mg12

Start (Å):
Mg 0.02 0.04 -0.00
Mg 0.99 1.78 0.02
Mg 2.81 2.70 0.06
Mg 4.35 1.48 -0.01
Mg 5.41 -0.36 -0.02
Mg 6.80 -2.04 -0.08
Mg 8.46 -2.75 0.06
Mg 9.84 -1.23 -0.04
Mg 11.07 0.51 0.10
Mg 12.27 2.27 -0.06
Mg 14.04 2.61 -0.07
Mg 15.42 0.98 -0.11

Relaxed: Mg12
Energy released: 2589 kJ/mol, ±2%

Heated to 2200 K, 1.5 ps at each temperature: 12 Mg